# Computed enthalpies of isomers (gas phase, 298.15 K)

## C9H18N2O3 (±1 kJ/mol)

| isomer | ΔH relative to the lowest isomer listed (kJ/mol) |
| --- | --- |
| CC(=O)N1CC[C@H]([C@@H](O)N(C)C)OC1 | 19.0 |
| CC(=O)N1CC[C@H]([C@H](O)N(C)C)OC1 | 0.0 |

## C12H12O (±1 kJ/mol)

| isomer | ΔH relative to the lowest isomer listed (kJ/mol) |
| --- | --- |
| C=C/C=C(\C=O)Cc1ccccc1 | 8.2 |
| C=C/C=C(/C=O)Cc1ccccc1 | 0.0 |

## C8H12O3 (±2 kJ/mol)

| isomer | ΔH relative to the lowest isomer listed (kJ/mol) |
| --- | --- |
| C=C[C@H](O)CC(=O)C[C@@H]1CO1 | 168.8 |
| CC(=O)CC[C@H](C=O)C(C)=O | 0.0 |
| C#CC[C@H](O)C(=O)CCCO | 165.6 |
| CC#CC[C@H](CO)OC(C)=O | 104.9 |
| CC(=O)C(=O)C(=O)C(C)(C)C | 23.7 |